Distorted molecules, computed positions (Å) and forces (eV/Å, ±0.009). Atoms in the order of the SMILES, hydrogens last

Oc1ncccn1:

Energy above the relaxed shape: 3.097 eV

atom x y z Fx Fy Fz
O1 -0.418 -1.113 -2.248 -0.058 -0.113 0.035
C2 -0.217 -0.557 -1.048 -0.756 -1.640 -2.095
N3 -0.707 -1.233 -0.016 0.024 0.026 0.037
C4 -0.501 -0.672 1.175 -0.831 -1.261 1.221
C5 0.173 0.530 1.337 -3.281 -4.695 6.108
C6 0.471 0.853 0.171 8.239 14.307 -0.588
N7 0.443 0.600 -1.028 -1.743 -3.834 -4.577
H8 -0.010 -0.520 -2.889 -0.040 -0.060 -0.006
H9 -0.892 -1.214 2.026 -0.121 -0.199 -0.017
H10 0.331 0.967 2.310 0.225 0.321 -0.451
H11 1.166 2.075 0.205 -1.658 -2.853 0.335

COC(=O)[C@H]1C=C(c2ccccc2)C1:

Energy above the relaxed shape: 0.513 eV

atom x y z Fx Fy Fz
C1 3.346 2.722 2.482 -1.074 0.062 -0.569
O2 2.819 1.408 2.218 -0.356 -0.047 -0.574
C3 2.406 1.190 0.938 1.396 2.526 -0.988
O4 2.583 2.024 0.035 -0.580 -1.750 1.924
C5 1.798 -0.146 0.807 0.099 -1.317 -1.453
C6 0.336 -0.227 1.187 0.323 -0.557 -1.947
C7 -0.099 -0.553 -0.071 2.206 0.399 0.526
C8 -1.340 -0.845 -0.710 -1.552 0.628 2.100
C9 -2.531 -0.797 0.057 0.510 -0.200 0.529
C10 -3.732 -1.100 -0.548 -0.784 0.281 -0.051
C11 -3.801 -1.382 -1.914 0.250 -0.458 -0.579
C12 -2.617 -1.416 -2.673 -1.921 0.156 1.212
C13 -1.450 -1.114 -2.033 2.956 -0.491 -2.733
C14 1.329 -0.521 -0.701 -1.249 -0.927 3.345
H15 2.573 3.476 2.213 0.636 -0.433 0.345
H16 3.582 2.717 3.532 0.004 0.135 0.233
H17 4.221 2.890 1.880 0.345 0.106 -0.195
H18 2.495 -0.901 1.240 -0.647 0.481 -0.073
H19 -0.102 -0.068 2.128 -0.675 0.137 0.959
H20 -2.477 -0.571 1.143 -0.074 -0.159 -0.924
H21 -4.665 -1.073 0.014 0.291 -0.031 -0.006
H22 -4.758 -1.635 -2.379 0.357 0.168 0.218
H23 -2.638 -1.675 -3.698 0.014 -0.104 -0.795
H24 -0.513 -1.146 -2.681 -1.125 0.118 1.089
H25 1.676 -1.476 -1.051 0.241 -0.343 -0.110
H26 1.490 0.239 -1.377 0.408 1.621 -1.484

N#Cc1ccc(C[C@H](O)Cl)cc1:

Energy above the relaxed shape: 0.651 eV

atom x y z Fx Fy Fz
N1 3.053 -3.137 2.455 -4.400 4.380 -3.225
C2 2.270 -2.351 1.899 4.668 -4.612 3.531
C3 1.368 -1.408 1.348 -0.273 0.944 -0.707
C4 0.059 -1.814 0.975 0.684 -1.050 0.527
C5 -0.787 -0.897 0.424 -0.356 1.897 -0.352
C6 -0.388 0.479 0.223 -1.334 -2.226 -0.019
C7 -1.315 1.450 -0.415 -0.202 -0.792 -0.717
C8 -1.244 1.430 -1.960 -0.203 -1.403 0.117
O9 -1.479 0.127 -2.515 -1.274 2.735 -0.155
Cl10 0.329 2.062 -2.518 0.171 0.071 -0.020
C11 0.859 0.830 0.600 1.846 -0.223 0.432
C12 1.785 -0.067 1.132 -2.213 -1.871 0.074
H13 -0.266 -2.868 1.143 0.373 1.068 -0.148
H14 -1.806 -1.159 0.184 -0.046 -0.147 -0.117
H15 -1.142 2.435 -0.052 0.262 0.863 0.122
H16 -2.322 1.181 -0.133 -0.460 -0.048 -0.112
H17 -1.989 2.086 -2.378 -0.217 0.048 -0.155
H18 -0.844 -0.444 -2.156 1.448 -1.301 0.805
H19 1.208 1.810 0.452 0.177 1.219 -0.182
H20 2.737 0.230 1.434 1.351 0.451 0.301

O=C(O)N(Cc1ccccc1)C(F)F:

Energy above the relaxed shape: 7.040 eV

atom x y z Fx Fy Fz
O1 0.235 -2.546 0.104 -6.081 -4.581 3.479
C2 0.945 -2.140 -0.685 3.926 5.938 1.652
O3 1.543 -2.644 -1.628 -0.390 -8.503 -5.860
N4 1.499 -0.912 -0.376 -2.871 -0.618 1.906
C5 0.846 -0.372 0.721 2.107 4.487 9.187
C6 -0.394 0.447 0.792 0.371 0.454 -3.632
C7 -0.443 1.754 0.308 3.298 5.412 -0.693
C8 -1.602 2.526 0.195 -0.201 -4.655 -0.502
C9 -2.752 1.662 0.245 -1.595 5.018 -0.087
C10 -2.889 0.428 0.706 5.853 -1.831 -0.032
C11 -1.542 -0.231 0.877 -4.657 -0.093 1.734
C12 2.572 -0.240 -0.881 -8.061 -2.776 -9.123
F13 2.068 0.923 -1.306 0.589 2.588 -0.204
F14 3.508 -0.173 -0.196 9.598 2.087 7.905
H15 1.006 -3.697 -1.678 2.546 4.367 -0.081
H16 1.581 0.582 1.267 -1.081 -2.880 -1.830
H17 0.656 -0.963 1.858 1.339 0.462 -3.632
H18 0.584 2.479 0.027 -2.597 -2.765 1.032
H19 -1.731 3.451 -0.310 0.439 0.749 0.140
H20 -3.634 2.258 0.016 -0.418 -0.492 -0.100
H21 -3.783 -0.065 0.659 -1.934 -1.335 0.268
H22 -1.425 -1.201 1.316 -0.509 -0.691 -0.316
H23 2.823 -0.785 -1.764 0.328 -0.342 -1.210

N#C[C@](N)(CN)Cc1ccc(Cl)cc1:

Energy above the relaxed shape: 0.298 eV

atom x y z Fx Fy Fz
N1 -1.988 -0.673 -2.056 -0.005 0.002 -0.009
C2 -1.174 -0.940 -1.278 0.014 -0.001 0.010
C3 -0.135 -1.325 -0.286 0.005 0.010 0.008
N4 1.214 -1.163 -0.795 -0.018 0.003 0.013
C5 -0.344 -2.808 0.036 -0.020 -0.018 -0.001
N6 -0.180 -3.607 -1.171 0.016 -0.016 0.007
C7 -0.323 -0.486 0.989 -0.052 0.021 -0.023
C8 -0.046 0.978 0.783 0.024 0.278 -0.056
C9 1.227 1.497 1.017 -0.003 -0.029 0.007
C10 1.507 2.839 0.794 -0.237 -0.047 -0.056
C11 0.497 3.671 0.330 -1.710 0.192 -0.515
Cl12 0.836 5.345 0.047 0.173 0.150 0.019
C13 -0.842 3.235 0.061 5.113 -4.424 2.390
C14 -1.043 1.837 0.320 -0.544 1.614 -0.509
H15 1.355 -1.827 -1.546 0.006 -0.012 -0.011
H16 1.356 -0.229 -1.155 0.001 0.007 -0.008
H17 -1.317 -2.929 0.525 0.016 0.005 -0.005
H18 0.436 -3.084 0.744 0.000 -0.001 0.003
H19 -1.008 -3.556 -1.750 -0.007 -0.002 -0.004
H20 -0.030 -4.579 -0.942 -0.006 0.021 0.000
H21 0.367 -0.893 1.729 0.001 0.013 0.001
H22 -1.341 -0.629 1.354 0.012 -0.003 0.000
H23 2.010 0.841 1.375 0.007 0.005 0.000
H24 2.493 3.240 0.979 -0.046 0.029 -0.019
H25 -1.553 3.844 -0.269 -2.742 2.358 -1.278
H26 -2.037 1.454 0.129 0.007 -0.153 0.037

C=NC(=O)Cc1ccncc1:

Energy above the relaxed shape: 4.975 eV

atom x y z Fx Fy Fz
C1 1.544 0.091 2.221 5.415 -2.717 0.380
N2 1.002 -1.023 2.011 4.991 -0.622 0.505
C3 -0.235 -1.157 1.765 -9.449 0.729 3.948
O4 -1.186 -0.897 2.709 4.373 -1.313 -4.364
C5 -0.616 -1.547 0.372 -4.586 6.457 2.099
C6 -0.343 -0.298 -0.499 2.417 -3.316 -2.887
C7 -1.251 0.671 -0.539 -2.326 6.147 0.749
C8 -0.996 1.950 -1.270 3.285 -4.934 -1.521
N9 0.105 1.836 -2.159 -8.161 9.975 2.232
C10 0.725 0.818 -2.249 9.218 -2.056 -6.778
C11 0.752 -0.250 -1.594 -3.858 -6.894 8.359
H12 2.778 0.126 2.369 -3.671 0.216 -0.222
H13 0.890 0.846 2.255 -1.630 3.793 0.151
H14 -1.674 -1.891 0.391 0.540 0.827 -0.122
H15 -0.120 -2.297 0.126 4.809 -6.384 -2.540
H16 -2.099 0.817 0.180 0.752 -1.004 -0.579
H17 -1.603 2.835 -1.248 0.059 0.093 0.018
H18 1.696 0.774 -2.987 -2.202 0.761 0.838
H19 1.434 -1.085 -1.653 0.025 0.239 -0.267

C#CC[C@H]1C[C@H]1/C=C/[Si](C)(C)C:

Energy above the relaxed shape: 1.776 eV

atom x y z Fx Fy Fz
C1 3.197 1.751 -1.245 -0.824 -3.045 -1.146
C2 2.858 0.635 -1.677 1.000 4.694 2.204
C3 2.347 -0.619 -2.080 1.800 -2.622 -2.322
C4 1.078 -0.535 -2.886 2.924 1.438 -3.816
C5 0.114 -1.646 -2.975 1.006 -4.433 1.112
C6 -0.139 -0.455 -2.190 -5.513 4.206 1.024
C7 -0.216 -0.364 -0.685 -4.029 2.658 -3.176
C8 -1.161 0.387 -0.048 1.708 -1.388 1.187
Si9 -1.226 0.357 1.838 0.044 0.965 -0.762
C10 0.040 -0.784 2.475 0.477 -0.012 -0.029
C11 -0.853 2.113 2.439 0.701 -0.492 0.123
C12 -2.884 -0.209 2.429 -2.684 1.716 0.390
H13 3.532 2.679 -0.847 -0.003 -0.037 -0.116
H14 3.223 -1.067 -2.763 -1.902 0.418 1.420
H15 2.185 -1.304 -1.229 0.350 0.297 -0.361
H16 1.124 0.061 -3.891 0.284 -0.896 2.161
H17 -0.376 -1.914 -3.908 -0.045 0.456 0.320
H18 0.389 -2.597 -2.357 -0.480 1.708 -1.153
H19 -0.924 0.265 -2.689 1.466 -1.350 1.107
H20 0.377 -1.049 -0.286 2.440 -2.519 2.673
H21 -1.830 1.036 -0.561 -0.271 0.304 -0.798
H22 1.023 -0.438 2.164 0.157 -0.303 -0.184
H23 0.032 -0.714 3.543 -0.026 -0.046 0.800
H24 -0.152 -1.814 2.213 0.200 -0.280 -0.197
H25 0.156 2.489 2.101 -1.015 -0.491 0.501
H26 -0.958 2.148 3.544 0.202 0.218 -0.616
H27 -1.603 2.741 1.987 -0.286 0.492 -0.007
H28 -3.127 -1.224 2.076 0.017 0.385 0.154
H29 -2.983 -0.172 3.562 0.210 -0.161 -1.317
H30 -3.765 0.545 2.036 2.090 -1.885 0.821

FCCOCOCCCl:

Energy above the relaxed shape: 0.351 eV

atom x y z Fx Fy Fz
F1 -1.021 1.853 -1.492 -0.615 -0.672 -0.805
C2 -0.535 2.439 -0.385 1.196 3.123 1.086
C3 -0.115 1.457 0.648 -0.362 -0.170 0.019
O4 0.988 0.744 0.140 -0.283 0.067 -0.169
C5 1.332 -0.303 0.962 2.927 -0.235 1.514
O6 0.461 -1.352 1.088 -0.884 -0.672 -0.347
C7 0.288 -2.123 -0.099 -0.165 1.683 -0.795
C8 -0.793 -1.513 -1.023 -0.134 -2.439 -0.603
Cl9 -2.401 -1.597 -0.246 0.093 0.211 0.036
H10 -1.289 3.155 0.067 0.560 -0.889 -0.631
H11 0.359 3.077 -0.697 -1.050 -0.810 0.370
H12 -0.950 0.791 0.821 -0.261 -0.378 0.145
H13 0.126 1.927 1.613 0.072 0.163 -0.302
H14 1.523 0.044 2.031 -0.408 -0.205 -1.183
H15 2.321 -0.679 0.569 -0.857 0.370 0.184
H16 -0.006 -3.111 0.202 0.029 -0.407 0.078
H17 1.230 -2.104 -0.686 -0.304 -0.316 0.349
H18 -0.597 -0.521 -1.336 0.175 0.935 0.020
H19 -0.897 -2.151 -1.952 0.272 0.641 1.034